Bond lengths and angles (computed, isolated molecules, atoms numbered as in the SMILES, hydrogens last)

**FC(F)(F)CCc1ccncc1**

bond: length (Å)
F1-C2: 1.340
C2-F3: 1.337
C2-F4: 1.340
C2-C5: 1.503
C5-C6: 1.528
C6-C7: 1.502
C7:C8: 1.391
C8:C9: 1.390
C9:N10: 1.335
N10:C11: 1.335
C11:C12: 1.389
C12:C7: 1.392

angle: value (degrees)
F1-C2-F3: 107.2
F1-C2-F4: 107.0
F1-C2-C5: 111.9
F3-C2-F4: 107.2
F3-C2-C5: 111.4
F4-C2-C5: 111.9
C2-C5-C6: 112.4
C5-C6-C7: 110.6
C6-C7-C8: 121.4
C6-C7-C12: 121.4
C8-C7-C12: 117.2
C7-C8-C9: 119.3
C8-C9-N10: 123.8
C9-N10-C11: 116.6

**C[Si](C)(C)c1c(OC(F)(F)F)csc1/N=C\c1ncccc1NN**

bond: length (Å)
C1-Si2: 1.861
Si2-C3: 1.870
Si2-C4: 1.864
Si2-C5: 1.885
C5:C6: 1.427
C6-O7: 1.397
O7-C8: 1.345
C8-F9: 1.319
C8-F10: 1.334
C8-F11: 1.338
C6:C12: 1.362
C12:S13: 1.711
S13:C14: 1.737
C14-N15: 1.391
N15=C16: 1.282
C16-C17: 1.484
C17:N18: 1.341
N18:C19: 1.327
C19:C20: 1.393
C20:C21: 1.381
C21:C22: 1.398
C22-N23: 1.388
N23-N24: 1.416
C14:C5: 1.381
C22:C17: 1.407

angle: value (degrees)
C1-Si2-C3: 109.1
C1-Si2-C4: 110.0
C1-Si2-C5: 110.9
C3-Si2-C4: 110.6
C3-Si2-C5: 107.9
C4-Si2-C5: 108.3
Si2-C5-C6: 123.4
Si2-C5-C14: 128.0
C6-C5-C14: 108.6
C5-C6-O7: 118.7
C5-C6-C12: 116.5
O7-C6-C12: 124.6
C6-O7-C8: 117.3
O7-C8-F9: 107.7

**N#CCCC(=O)NC[C@@H]1CO1**

bond: length (Å)
N1#C2: 1.156
C2-C3: 1.464
C3-C4: 1.530
C4-C5: 1.518
C5=O6: 1.219
C5-N7: 1.352
N7-C8: 1.443
C8-C9: 1.507
C9-C10: 1.458
C10-O11: 1.441
O11-C9: 1.430

angle: value (degrees)
N1-C2-C3: 176.7
C2-C3-C4: 110.4
C3-C4-C5: 109.5
C4-C5-O6: 120.7
C4-C5-N7: 115.5
O6-C5-N7: 123.8
C5-N7-C8: 122.4
N7-C8-C9: 111.0
C8-C9-C10: 122.7
C8-C9-O11: 115.1
C10-C9-O11: 59.9
C9-C10-O11: 59.1
C10-O11-C9: 61.0

**O=Cc1c[nH]c([N+](=O)[O-])n1**

bond: length (Å)
O1=C2: 1.210
C2-C3: 1.467
C3:C4: 1.380
C4:N5: 1.359
N5:C6: 1.356
C6-N7: 1.443
N7=O8: 1.212
N7-O9: 1.230
C6:N10: 1.298
N10:C3: 1.374

angle: value (degrees)
O1-C2-C3: 122.9
C2-C3-C4: 127.7
C2-C3-N10: 121.5
C4-C3-N10: 110.8
C3-C4-N5: 105.3
C4-N5-C6: 106.3
N5-C6-N7: 119.4
N5-C6-N10: 114.0
N7-C6-N10: 126.6
C6-N7-O8: 118.3
C6-N7-O9: 115.2
O8-N7-O9: 126.5
C6-N10-C3: 103.7

**COC(=O)c1c[nH]cc1OC**

bond: length (Å)
C1-O2: 1.429
O2-C3: 1.341
C3=O4: 1.211
C3-C5: 1.462
C5:C6: 1.380
C6:N7: 1.351
N7:C8: 1.382
C8:C9: 1.376
C9-O10: 1.349
O10-C11: 1.413
C9:C5: 1.430

angle: value (degrees)
C1-O2-C3: 114.1
O2-C3-O4: 123.2
O2-C3-C5: 112.7
O4-C3-C5: 124.0
C3-C5-C6: 122.0
C3-C5-C9: 131.3
C6-C5-C9: 106.6
C5-C6-N7: 108.4
C6-N7-C8: 110.4
N7-C8-C9: 106.9
C8-C9-O10: 128.2
C8-C9-C5: 107.8
O10-C9-C5: 124.0
C9-O10-C11: 113.9

**C[C@@]12CCCC[C@@]1(C)C[C@H](Cc1ccc3ncccc3c1)OCC2**

bond: length (Å)
C1-C2: 1.533
C2-C3: 1.544
C3-C4: 1.523
C4-C5: 1.521
C5-C6: 1.522
C6-C7: 1.545
C7-C8: 1.536
C7-C9: 1.542
C9-C10: 1.543
C10-C11: 1.533
C11-C12: 1.504
C12:C13: 1.421
C13:C14: 1.369
C14:C15: 1.416
C15:N16: 1.363
N16:C17: 1.314
C17:C18: 1.413
C18:C19: 1.369
C19:C20: 1.413
C20:C21: 1.416
C10-O22: 1.418
O22-C23: 1.416
C23-C24: 1.516
C7-C2: 1.564
C21:C12: 1.374
C24-C2: 1.537
C20:C15: 1.416

angle: value (degrees)
C1-C2-C3: 108.4
C1-C2-C7: 111.4
C1-C2-C24: 109.0
C3-C2-C7: 110.2
C3-C2-C24: 105.3
C7-C2-C24: 112.4
C2-C3-C4: 115.0
C3-C4-C5: 110.2
C4-C5-C6: 109.7
C5-C6-C7: 114.4
C6-C7-C8: 108.0
C6-C7-C9: 104.7
C6-C7-C2: 109.7
C8-C7-C9: 108.3